**Enthalpies of isomers, calculated (gas phase, 298.15 K, machine-learned potential, ±0.2 kcal/mol)**

C10H19N

isomer: relative enthalpy (kcal/mol)
- CC(C)/C=C/[C@H]1C[C@H]1N(C)C: 0.0
- CC(C)/C=C/[C@H]1C[C@@H]1N(C)C: 0.7
- CC(C)/C=C\[C@H]1C[C@@H]1N(C)C: 0.8
- CC(C)/C=C\[C@H]1C[C@H]1N(C)C: 1.2

C10H9FN2

- N#Cc1ccc([C@H]2N[C@@H]2CF)cc1: 0.0
- N#Cc1ccc([C@H]2N[C@H]2CF)cc1: 0.7